Deprotonation enthalpy by substituent, calculated (isolated molecules, 298.15 K, ±1.9 kJ/mol):

| substituent | molecule | product | deprotonation enthalpy (kJ/mol) |
| --- | --- | --- | --- |
| cyano | N#CC(=O)CC(=O)S | N#CC(=O)[CH-]C(=O)S | 1324 |
| H | O=CCC(=O)S | O=C[CH-]C(=O)S | 1373 |
| chloromethyl | O=C(S)CC(=O)CCl | O=C(S)[CH-]C(=O)CCl | 1373 |
| phenyl | O=C(S)CC(=O)c1ccccc1 | O=C(S)[CH-]C(=O)c1ccccc1 | 1376 |
| allyl | C=CCC(=O)CC(=O)S | C=CCC(=O)[CH-]C(=O)S | 1382 |
| methyl | CC(=O)CC(=O)S | CC(=O)[CH-]C(=O)S | 1393 |
| methoxy | COC(=O)CC(=O)S | COC(=O)[CH-]C(=O)S | 1398 |